Relaxed molecules: computed positions (Å); atoms in no particular order

| atom | x (Å) | y (Å) | z (Å) |
| --- | --- | --- | --- |
| C1 | 0.170 | -0.155 | 1.711 |
| H2 | -0.811 | 2.136 | 0.889 |
| H3 | -1.255 | 2.890 | -1.461 |
| H4 | 1.432 | -2.831 | 3.558 |
| H5 | -0.293 | -2.409 | 3.362 |
| O6 | -0.543 | 0.705 | -4.569 |
| C7 | -0.835 | 1.920 | -1.247 |
| O8 | -0.313 | 0.481 | 2.624 |
| H9 | 0.771 | -1.288 | 4.180 |
| C10 | 1.044 | -1.368 | 2.073 |
| O11 | -1.283 | 2.601 | -3.825 |
| C12 | -0.029 | 0.238 | 0.287 |
| C13 | 0.728 | -2.025 | 3.382 |
| N14 | -0.808 | 1.487 | -3.668 |
| C15 | -0.582 | 1.500 | 0.047 |
| H16 | 0.216 | -0.840 | -2.929 |
| H17 | 0.702 | -1.581 | -0.606 |
| C18 | -0.537 | 1.052 | -2.289 |
| O19 | 1.957 | -1.697 | 1.352 |
| C20 | 0.004 | -0.205 | -2.085 |
| C21 | 0.266 | -0.611 | -0.782 |

Bonds of each atom but hydrogen, with their lengths:
C1: O8 1.213, C10 1.538, C12 1.491
O6: N14 1.222
C7: H3 1.078, C15 1.384, C18 1.389
O8: C1 1.213
C10: C1 1.538, C13 1.498, O19 1.209
O11: N14 1.221
C12: C1 1.491, C15 1.399, C21 1.397
C13: H4 1.085, H5 1.091, H9 1.087, C10 1.498
N14: O6 1.222, O11 1.221, C18 1.471
C15: H2 1.080, C7 1.384, C12 1.399
C18: C7 1.389, N14 1.471, C20 1.384
O19: C10 1.209
C20: H16 1.077, C18 1.384, C21 1.390
C21: C12 1.397, H17 1.078, C20 1.390

Double bonds: C1=O8, C10=O19, O11=N14
Aromatic bonds: C7:C15, C7:C18, C12:C15, C12:C21, C18:C20, C20:C21

SMILES: CC(=O)C(=O)c1ccc([N+](=O)[O-])cc1

Atoms in the order of the SMILES: C13, C10, O19, C1, O8, C12, C21, C20, C18, N14, O11, O6, C7, C15

| atom | x (Å) | y (Å) | z (Å) |
| --- | --- | --- | --- |
| S1 | 1.570 | 1.516 | 1.067 |
| H2 | 2.521 | -0.222 | 2.354 |
| H3 | -1.303 | -1.163 | 0.298 |
| H4 | -2.986 | -2.295 | -1.035 |
| H5 | -2.840 | -1.003 | -2.347 |
| C6 | 2.046 | 0.724 | 2.594 |
| C7 | -1.602 | -0.753 | -0.661 |
| O8 | 1.436 | -1.065 | 0.515 |
| C9 | -0.927 | 0.511 | -1.097 |
| C10 | 1.222 | 0.044 | 0.103 |
| Cl11 | 0.668 | 0.376 | 3.668 |
| C12 | -2.523 | -1.385 | -1.385 |
| H13 | 0.838 | -0.458 | -1.908 |
| H14 | 1.023 | 1.287 | -1.618 |
| H15 | -1.135 | 1.310 | -0.381 |
| C16 | 0.598 | 0.360 | -1.231 |
| H17 | -1.328 | 0.826 | -2.061 |
| H18 | 2.721 | 1.387 | 3.123 |

Bonds of each atom but hydrogen, with their lengths:
S1: C6 1.785, C10 1.794
C6: S1 1.785, H2 1.085, Cl11 1.781, H18 1.084
C7: H3 1.085, C9 1.498, C12 1.331
O8: C10 1.202
C9: C7 1.498, H15 1.093, C16 1.538, H17 1.091
C10: S1 1.794, O8 1.202, C16 1.506
Cl11: C6 1.781
C12: H4 1.079, H5 1.083, C7 1.331
C16: C9 1.538, C10 1.506, H13 1.089, H14 1.091

Double bonds: C7=C12, O8=C10

SMILES: C=CCCC(=O)SCCl

Atoms in the order of the SMILES: C12, C7, C9, C16, C10, O8, S1, C6, Cl11